Geometry and vibrations, calculated (isolated molecules, Å, at the energy minimum)

NCCC(=O)[C@H](O)C1CC1, C7H13NO2:

23
NCCC(=O)[C@H](O)C1CC1 C7H13NO2
H 0.90 1.82 0.14
C -0.88 0.02 -0.93
C 0.94 1.39 2.26
C 0.81 0.96 0.81
N -0.09 2.38 2.57
H 1.37 -2.61 -1.39
H 0.51 -1.74 -3.60
H -0.98 1.91 2.68
C 0.22 -0.73 -1.66
O -2.09 -0.67 -0.98
H 1.62 0.27 0.54
H -2.37 -0.78 -0.05
H 1.92 1.86 2.39
C 0.37 -2.20 -1.43
H -1.20 -1.83 -2.94
C -0.49 0.26 0.53
O -1.22 -0.14 1.41
H -0.35 -2.67 -0.78
C -0.15 -1.69 -2.75
H 0.12 2.83 3.46
H 1.13 -0.15 -1.80
H 0.91 0.51 2.90
H -1.00 1.01 -1.39

Harmonic vibrations (cm^-1): 39, 57, 82, 137, 156, 215, 252, 288, 312, 369, 396, 456, 482, 525, 614, 689, 772, 796, 832, 854, 884, 893, 938, 956, 1005, 1052, 1054, 1065, 1089, 1102, 1123, 1141, 1193, 1204, 1207, 1232, 1237, 1282, 1353, 1360, 1390, 1402, 1431, 1448, 1448, 1463, 1509, 1514, 1661, 1756, 2990, 3017, 3038, 3086, 3094, 3148, 3156, 3169, 3238, 3256, 3513, 3597, 3699
Zero-point energy: 5.438 eV
Entropy at 298.15 K (vibrations below 60 cm^-1 counted as 60): 429.2 J/(mol K)
Rotational constants (GHz): 2.856, 0.721, 0.645

CO[C@H](O)CC(=O)C[SiH3], C5H12O3Si:

21
CO[C@H](O)CC(=O)C[SiH3] C5H12O3Si
C 0.55 -0.87 0.22
O -0.00 0.17 -1.79
O -0.95 -1.92 -1.37
H -0.32 0.49 4.09
H 0.65 -1.84 0.72
C -0.23 1.26 1.44
H 1.83 0.34 3.02
H -1.58 -1.65 -0.68
H 0.44 1.78 0.76
C -0.25 0.13 -3.18
H -1.18 -0.40 -3.40
H 0.57 -0.37 -3.71
H 1.50 -0.34 0.27
Si 0.60 1.14 3.13
C -0.56 -0.09 0.89
O -1.68 -0.57 0.97
H 0.98 -1.63 -1.77
H -1.16 1.83 1.55
H 0.93 2.50 3.60
H -0.33 1.16 -3.52
C 0.18 -1.11 -1.24

Harmonic vibrations (cm^-1): 29, 52, 91, 110, 121, 144, 188, 212, 284, 345, 421, 497, 522, 534, 576, 598, 614, 714, 790, 835, 875, 920, 938, 948, 965, 970, 1027, 1082, 1124, 1150, 1164, 1186, 1201, 1227, 1263, 1299, 1380, 1393, 1450, 1471, 1477, 1491, 1497, 1523, 1737, 2254, 2267, 2274, 3016, 3032, 3057, 3077, 3100, 3127, 3136, 3154, 3693
Zero-point energy: 4.564 eV
Entropy at 298.15 K (vibrations below 60 cm^-1 counted as 60): 442.3 J/(mol K)
Rotational constants (GHz): 2.743, 0.669, 0.618

CC(=O)[C@H]1C[C@H]2NCSC[C@@H]2N(C)[C@](C(F)F)([N+](=O)[O-])C1, C12H19F2N3O3S:

40
CC(=O)[C@H]1C[C@H]2NCSC[C@@H]2N(C)[C@](C(F)F)([N+](=O)[O-])C1 C12H19F2N3O3S
H 0.17 -1.04 2.11
H -0.98 -2.96 -1.75
S -3.20 -1.03 1.73
C 0.47 0.90 -1.40
C -1.91 -1.86 0.78
N 0.10 -1.46 -0.66
C 0.73 -0.58 -1.60
H 0.94 1.42 -2.23
H 1.52 4.31 0.42
H 1.88 -0.18 0.84
C 0.98 1.53 -0.10
H 1.44 1.08 1.97
N 2.29 -0.81 -1.55
H 1.36 3.39 1.91
H 0.65 -1.98 -3.31
O -1.06 2.77 0.02
C -0.13 -2.84 -1.08
H -1.46 -0.08 -0.24
H -0.60 1.07 -1.49
C 0.38 -0.96 -3.06
F -0.95 -0.80 -3.22
C 0.12 2.72 0.30
H 0.77 -3.22 -1.56
H -1.63 -0.93 3.55
O 2.68 -1.94 -1.36
C -2.09 -0.18 2.91
N -1.06 0.60 2.29
C -0.88 -0.85 0.27
C 0.80 3.81 1.07
H 1.99 1.90 -0.27
F 1.01 -0.14 -3.93
H 0.07 4.53 1.43
H -2.43 -2.36 -0.03
H -0.29 -3.46 -0.20
O 3.01 0.16 -1.75
C 1.10 0.55 1.09
H -1.48 1.32 1.72
H -1.44 -2.62 1.41
C -0.16 -0.22 1.47
H -2.73 0.45 3.52

Harmonic vibrations (cm^-1): 19, 40, 54, 64, 93, 95, 105, 124, 148, 155, 178, 188, 221, 248, 257, 278, 296, 306, 317, 339, 348, 355, 377, 378, 400, 432, 446, 466, 499, 538, 578, 586, 617, 638, 687, 698, 708, 736, 754, 795, 810, 830, 854, 856, 875, 918, 946, 969, 993, 1014, 1042, 1044, 1085, 1099, 1113, 1127, 1136, 1142, 1147, 1160, 1174, 1184, 1193, 1205, 1238, 1255, 1265, 1283, 1289, 1302, 1312, 1324, 1331, 1368, 1376, 1385, 1392, 1397, 1399, 1404, 1405, 1419, 1427, 1466, 1470, 1473, 1479, 1484, 1494, 1514, 1520, 1526, 1533, 1604, 1762, 3002, 3006, 3041, 3045, 3054, 3055, 3059, 3070, 3103, 3104, 3117, 3122, 3127, 3130, 3137, 3150, 3167, 3170, 3505
Zero-point energy: 8.836 eV
Entropy at 298.15 K (vibrations below 60 cm^-1 counted as 60): 610.7 J/(mol K)
Rotational constants (GHz): 0.385, 0.254, 0.199

CC(=O)[C@H]1C[C@H]2NCSC[C@@H]2N(C)[C@@](C(F)F)([N+](=O)[O-])C1, C12H19F2N3O3S:

40
CC(=O)[C@H]1C[C@H]2NCSC[C@@H]2N(C)[C@@](C(F)F)([N+](=O)[O-])C1 C12H19F2N3O3S
F 1.05 -2.47 2.89
C 1.15 -2.33 1.55
C 0.96 0.82 -0.57
S 1.96 3.03 -1.90
H 0.49 2.09 -3.54
H 3.06 1.18 -0.90
C -3.93 -1.24 0.74
O -3.00 0.06 2.50
H 0.99 1.43 0.34
H 2.20 0.72 -2.36
H 0.05 3.76 -3.11
C -0.35 -0.30 1.74
N 2.17 -0.18 1.98
N 1.11 -0.60 -0.19
H -0.23 0.73 2.03
C -1.56 0.77 -0.23
H -3.75 -2.31 0.86
H 3.02 -1.30 -0.86
H -1.63 1.67 0.40
H -0.60 -0.83 2.66
C -1.49 -0.43 0.72
C 1.95 -1.46 -1.01
H -3.94 -1.03 -0.33
N -0.68 2.29 -1.83
O 3.28 -0.55 1.62
H -4.89 -0.99 1.18
H -0.85 2.98 -1.10
O 1.95 0.67 2.82
H 1.71 -1.28 -2.05
C -2.83 -0.48 1.43
F 0.15 -3.06 0.99
H 1.71 -2.50 -0.82
C 0.35 2.79 -2.71
H 2.11 -2.73 1.24
C 0.96 -0.85 1.19
H -0.48 0.24 -2.02
H -1.38 -1.35 0.13
C -0.42 0.99 -1.23
C 2.12 1.29 -1.44
H -2.49 0.74 -0.81

Harmonic vibrations (cm^-1): 16, 43, 52, 63, 78, 95, 106, 118, 133, 149, 163, 172, 203, 232, 246, 254, 259, 293, 299, 320, 338, 359, 374, 385, 399, 436, 444, 462, 498, 531, 538, 578, 615, 631, 634, 691, 703, 757, 777, 795, 819, 837, 852, 875, 895, 915, 934, 947, 979, 1014, 1034, 1056, 1075, 1099, 1117, 1128, 1135, 1146, 1148, 1157, 1167, 1177, 1193, 1207, 1224, 1260, 1268, 1282, 1307, 1311, 1317, 1329, 1337, 1350, 1356, 1367, 1392, 1395, 1399, 1409, 1414, 1418, 1442, 1469, 1473, 1474, 1479, 1483, 1491, 1505, 1517, 1523, 1528, 1601, 1773, 3001, 3012, 3024, 3034, 3042, 3050, 3058, 3073, 3084, 3099, 3110, 3114, 3121, 3128, 3141, 3141, 3154, 3164, 3512
Zero-point energy: 8.809 eV
Entropy at 298.15 K (vibrations below 60 cm^-1 counted as 60): 620.8 J/(mol K)
Rotational constants (GHz): 0.359, 0.251, 0.182